Calculated conformers (isolated molecules, atoms numbered as in the SMILES, hydrogens last, ±0.004 eV):

**CSc1cccc(C(=O)CC2CC2)c1**

conformer: shape, ΔE (eV)
1: C1-S2-C3-C4 -180°; C6-C7-C8-O9 -176°; C7-C8-C10-C11 177°; C8-C10-C11-C12 -156°, 0.000
2: C1-S2-C3-C4 180°; C6-C7-C8-O9 -176°; C7-C8-C10-C11 76°; C8-C10-C11-C12 145°, 0.001
3: C1-S2-C3-C4 51°; C6-C7-C8-O9 1°; C7-C8-C10-C11 176°; C8-C10-C11-C12 -88°, 0.067
4: C1-S2-C3-C4 -55°; C6-C7-C8-O9 2°; C7-C8-C10-C11 177°; C8-C10-C11-C12 -87°, 0.068
5: C1-S2-C3-C4 67°; C6-C7-C8-O9 1°; C7-C8-C10-C11 175°; C8-C10-C11-C12 -159°, 0.070

**NC=C=Cc1ccc([N+](=O)[O-])cc1**

1: H14-N1-C2-C3 -145°; C3-C4-C5-C6 -179°; C7-C8-N9-O10 1°, 0.000
2: H14-N1-C2-C3 -17°; C3-C4-C5-C6 2°; C7-C8-N9-O10 0°, 0.006

**N#Cc1cccc(/C=C/C(F)F)c1**

1: C6-C7-C8-C9 9°; C8-C9-C10-F11 121°, 0.000
2: C6-C7-C8-C9 170°; C8-C9-C10-F11 122°, 0.006

**CC(=O)c1cccc(/C=C\CCl)c1**

1: C1-C2-C4-C5 177°; C7-C8-C9-C10 141°; C9-C10-C11-Cl12 103°, 0.000
2: C1-C2-C4-C5 -1°; C7-C8-C9-C10 41°; C9-C10-C11-Cl12 -104°, 0.025
3: C1-C2-C4-C5 180°; C7-C8-C9-C10 41°; C9-C10-C11-Cl12 -104°, 0.032
4: C1-C2-C4-C5 0°; C7-C8-C9-C10 -140°; C9-C10-C11-Cl12 131°, 0.052

**Cc1ccc2ncc(COC(F)(F)F)cc2c1**

1: C7-C8-C9-O10 67°; C8-C9-O10-C11 -175°; C9-O10-C11-F12 -59°, 0.000
2: C7-C8-C9-O10 -150°; C8-C9-O10-C11 -173°; C9-O10-C11-F12 -177°, 0.009
3: C7-C8-C9-O10 -72°; C8-C9-O10-C11 -94°; C9-O10-C11-F12 57°, 0.023
4: C7-C8-C9-O10 132°; C8-C9-O10-C11 -89°; C9-O10-C11-F12 -63°, 0.036

**C=CC(=O)OC[N+](=O)[O-]**

1: C1-C2-C3-O4 2°; C2-C3-O5-C6 177°; C3-O5-C6-N7 -79°; O5-C6-N7-O8 3°, 0.000
2: C1-C2-C3-O4 -176°; C2-C3-O5-C6 -176°; C3-O5-C6-N7 80°; O5-C6-N7-O8 176°, 0.017